Calculated bond dissociation enthalpies (isolated molecules, 298.15 K, machine-learned potential, ±2 kJ/mol)

CN(C)c1cc(C2CC2)ccn1

{"bond": "C-N", "radicals_formed": "[CH3] + C[N]c1cc(C2CC2)ccn1", "bond_dissociation_enthalpy_kj_per_mol": 308.3}
{"bond": "C-N", "radicals_formed": "C[N]C + [c]1cc(C2CC2)ccn1", "bond_dissociation_enthalpy_kj_per_mol": 400.3}
{"bond": "C-C", "radicals_formed": "CN(C)c1c[c]ccn1 + [CH]1CC1", "bond_dissociation_enthalpy_kj_per_mol": 470.6}
{"bond": "C-H", "radicals_formed": "[CH2]N(C)c1cc(C2CC2)ccn1 + [H]", "bond_dissociation_enthalpy_kj_per_mol": 377.2}
{"bond": "C-H", "radicals_formed": "CN(C)c1[c]c(C2CC2)ccn1 + [H]", "bond_dissociation_enthalpy_kj_per_mol": 463.2}
{"bond": "C-H", "radicals_formed": "CN(C)c1cc([C]2CC2)ccn1 + [H]", "bond_dissociation_enthalpy_kj_per_mol": 414.6}
{"bond": "C-H", "radicals_formed": "CN(C)c1cc(C2[CH]C2)ccn1 + [H]", "bond_dissociation_enthalpy_kj_per_mol": 452.5}
{"bond": "C-H", "radicals_formed": "CN(C)c1cc(C2CC2)[c]cn1 + [H]", "bond_dissociation_enthalpy_kj_per_mol": 476.2}
{"bond": "C-H", "radicals_formed": "CN(C)c1cc(C2CC2)c[c]n1 + [H]", "bond_dissociation_enthalpy_kj_per_mol": 445.6}

CN(C)c1cc(CO)ccn1

{"bond": "C-N", "radicals_formed": "[CH3] + C[N]c1cc(CO)ccn1", "bond_dissociation_enthalpy_kj_per_mol": 309.9}
{"bond": "C-N", "radicals_formed": "C[N]C + OCc1c[c]ncc1", "bond_dissociation_enthalpy_kj_per_mol": 402.3}
{"bond": "C-C", "radicals_formed": "CN(C)c1c[c]ccn1 + [CH2]O", "bond_dissociation_enthalpy_kj_per_mol": 412.3}
{"bond": "C-O", "radicals_formed": "[CH2]c1ccnc(N(C)C)c1 + [OH]", "bond_dissociation_enthalpy_kj_per_mol": 345.2}
{"bond": "C-H", "radicals_formed": "[CH2]N(C)c1cc(CO)ccn1 + [H]", "bond_dissociation_enthalpy_kj_per_mol": 378.3}
{"bond": "C-H", "radicals_formed": "CN(C)c1[c]c(CO)ccn1 + [H]", "bond_dissociation_enthalpy_kj_per_mol": 465.3}
{"bond": "C-H", "radicals_formed": "CN(C)c1cc([CH]O)ccn1 + [H]", "bond_dissociation_enthalpy_kj_per_mol": 348.8}
{"bond": "O-H", "radicals_formed": "CN(C)c1cc(C[O])ccn1 + [H]", "bond_dissociation_enthalpy_kj_per_mol": 436.9}
{"bond": "C-H", "radicals_formed": "CN(C)c1cc(CO)[c]cn1 + [H]", "bond_dissociation_enthalpy_kj_per_mol": 479.5}
{"bond": "C-H", "radicals_formed": "CN(C)c1cc(CO)c[c]n1 + [H]", "bond_dissociation_enthalpy_kj_per_mol": 446.5}

CN(C)c1cc(S(C)(=O)=O)ccn1

{"bond": "C-N", "radicals_formed": "[CH3] + C[N]c1cc(S(C)(=O)=O)ccn1", "bond_dissociation_enthalpy_kj_per_mol": 318.2}
{"bond": "C-N", "radicals_formed": "C[N]C + CS(=O)(=O)c1c[c]ncc1", "bond_dissociation_enthalpy_kj_per_mol": 410.8}
{"bond": "C-S", "radicals_formed": "CN(C)c1c[c]ccn1 + C[S](=O)=O", "bond_dissociation_enthalpy_kj_per_mol": 340.8}
{"bond": "C-S", "radicals_formed": "CN(C)c1cc([S](=O)=O)ccn1 + [CH3]", "bond_dissociation_enthalpy_kj_per_mol": 300.7}
{"bond": "C-H", "radicals_formed": "[CH2]N(C)c1cc(S(C)(=O)=O)ccn1 + [H]", "bond_dissociation_enthalpy_kj_per_mol": 380.7}
{"bond": "C-H", "radicals_formed": "CN(C)c1[c]c(S(C)(=O)=O)ccn1 + [H]", "bond_dissociation_enthalpy_kj_per_mol": 472.4}
{"bond": "C-H", "radicals_formed": "[CH2]S(=O)(=O)c1ccnc(N(C)C)c1 + [H]", "bond_dissociation_enthalpy_kj_per_mol": 437.5}
{"bond": "C-H", "radicals_formed": "CN(C)c1cc(S(C)(=O)=O)[c]cn1 + [H]", "bond_dissociation_enthalpy_kj_per_mol": 485.9}
{"bond": "C-H", "radicals_formed": "CN(C)c1cc(S(C)(=O)=O)c[c]n1 + [H]", "bond_dissociation_enthalpy_kj_per_mol": 447.9}

CN(C)c1cc(S)ccn1

{"bond": "C-N", "radicals_formed": "[CH3] + C[N]c1cc(S)ccn1", "bond_dissociation_enthalpy_kj_per_mol": 312.0}
{"bond": "C-N", "radicals_formed": "C[N]C + Sc1c[c]ncc1", "bond_dissociation_enthalpy_kj_per_mol": 403.3}
{"bond": "C-S", "radicals_formed": "CN(C)c1c[c]ccn1 + [SH]", "bond_dissociation_enthalpy_kj_per_mol": 367.8}
{"bond": "C-H", "radicals_formed": "[CH2]N(C)c1cc(S)ccn1 + [H]", "bond_dissociation_enthalpy_kj_per_mol": 379.2}
{"bond": "C-H", "radicals_formed": "CN(C)c1[c]c(S)ccn1 + [H]", "bond_dissociation_enthalpy_kj_per_mol": 466.2}
{"bond": "S-H", "radicals_formed": "CN(C)c1cc([S])ccn1 + [H]", "bond_dissociation_enthalpy_kj_per_mol": 350.6}
{"bond": "C-H", "radicals_formed": "CN(C)c1cc(S)[c]cn1 + [H]", "bond_dissociation_enthalpy_kj_per_mol": 480.4}
{"bond": "C-H", "radicals_formed": "CN(C)c1cc(S)c[c]n1 + [H]", "bond_dissociation_enthalpy_kj_per_mol": 445.7}